**Electron affinities of radicals, computed (isolated molecules, 298.15 K, ±1.8 kJ/mol)**

radical: anion | electron affinity (kJ/mol)
O=C(O)[N]CF: O=C(O)[N-]CF | 307
[O]C(=O)NCF: O=C([O-])NCF | 361
COC(=O)c1cnsc1B([O])O: COC(=O)c1cnsc1B([O-])O | 362